Isomers, calculated (isolated molecules, 298.15 K)

C9H9ClO3 (±0.02 eV)

isomer,relative enthalpy (eV)
COOC(=O)Cc1ccc(Cl)cc1,2.620
O=C(OCCO)c1cccc(Cl)c1,0.000

C10H19NO (±0.01 eV)

isomer,relative enthalpy (eV)
C1CCN[C@@H]2CCOC[C@@H]2CC1,0.068
C1CCN[C@@H]2CCOC[C@H]2CC1,0.000

C11H19NOS (±0.01 eV)

isomer,relative enthalpy (eV)
C1N[C@@H]2CC[C@H]3CCSCC[C@@]32CO1,0.386
C1N[C@@H]2CC[C@@H]3CCSCC[C@@]32CO1,0.154
C1N[C@@H]2CC[C@H]3CCSCC[C@]32CO1,0.051
C1N[C@@H]2CC[C@@H]3CCSCC[C@]32CO1,0.000

C15H25N3O (±0.013 eV)

isomer,relative enthalpy (eV)
CC(C)(C)[C@@]12CCC[C@@H](Cc3nnno3)[C@H]1CCC2,0.717
CC(C)(C)[C@@]12CCC[C@H](Cc3nnno3)[C@H]1CCC2,0.391
CC(C)(C)[C@@]12CCC[C@@H](Cc3nnno3)[C@@H]1CCC2,0.081
CC(C)(C)[C@@]12CCC[C@H](Cc3nnno3)[C@@H]1CCC2,0.000